Proton affinities, computed (gas phase, 298.15 K, from a machine-learned potential, ±0.5 kcal/mol):

CC(=CC(C)(C)C)c1ccc(N)cc1

| ion formed | atom | proton affinity (kcal/mol) |
| --- | --- | --- |
| CC(=CC(C)(C)C)c1ccc([NH3+])cc1 | N | 213.7 |

CS(=O)(=O)CCCCl

| ion formed | atom | proton affinity (kcal/mol) |
| --- | --- | --- |
| CS(=O)(=[OH+])CCCCl | O | 197.9 |

CC(=O)NCCCN(C)C

| ion formed | atom | proton affinity (kcal/mol) |
| --- | --- | --- |
| CC(=O)NCCC[NH+](C)C | N | 243.7 |